## Computed conformers (isolated molecules, atoms numbered as in the SMILES, hydrogens last, ±0.1 kcal/mol)

### CC(=O)Nc1ccc2ccc(O)nc2c1

conformer	shape	ΔE (kcal/mol)
1	C1-C2-N4-C5 -178°; C2-N4-C5-C6 -2°; C10-C11-O12-H24 180°	0.00
2	C1-C2-N4-C5 178°; C2-N4-C5-C6 -178°; C10-C11-O12-H24 180°	0.35
3	C1-C2-N4-C5 0°; C2-N4-C5-C6 179°; C10-C11-O12-H24 -180°	3.05
4	C1-C2-N4-C5 0°; C2-N4-C5-C6 -1°; C10-C11-O12-H24 180°	3.97
5	C1-C2-N4-C5 178°; C2-N4-C5-C6 2°; C10-C11-O12-H24 0°	5.21

### O[C@H](c1cncc2ccccc12)[C@H]1CCCCN1

conformer	shape	ΔE (kcal/mol)
1	H19-O1-C2-C3 159°; O1-C2-C3-C4 130°; O1-C2-C13-C14 -176°; C2 on C13 equatorial; hydrogen bond O1-H···N18 2.10 Å	0.00
2	H19-O1-C2-C3 155°; O1-C2-C3-C4 -37°; O1-C2-C13-C14 -178°; C2 on C13 equatorial; hydrogen bond O1-H···N18 2.08 Å	0.75
3	H19-O1-C2-C3 -56°; O1-C2-C3-C4 -30°; O1-C2-C13-C14 59°; C2 on C13 equatorial	2.77
4	H19-O1-C2-C3 38°; O1-C2-C3-C4 -113°; O1-C2-C13-C14 -73°; C2 on C13 equatorial	3.30
5	H19-O1-C2-C3 -177°; O1-C2-C3-C4 -31°; O1-C2-C13-C14 61°; C2 on C13 equatorial	3.94

### O[C@H](c1cncc2ccccc12)[C@@H]1CCCCN1

conformer	shape	ΔE (kcal/mol)
1	H19-O1-C2-C3 160°; O1-C2-C3-C4 -19°; O1-C2-C13-C14 63°; C2 on C13 equatorial; hydrogen bond O1-H···N18 2.17 Å	0.00
2	H19-O1-C2-C3 93°; O1-C2-C3-C4 -33°; O1-C2-C13-C14 -180°; C2 on C13 equatorial; hydrogen bond O1-H···N18 2.10 Å	1.06
3	H19-O1-C2-C3 163°; O1-C2-C3-C4 147°; O1-C2-C13-C14 65°; C2 on C13 equatorial; hydrogen bond O1-H···N18 2.16 Å	1.33
4	H19-O1-C2-C3 -53°; O1-C2-C3-C4 -35°; O1-C2-C13-C14 -60°; C2 on C13 equatorial	1.69
5	H19-O1-C2-C3 107°; O1-C2-C3-C4 138°; O1-C2-C13-C14 177°; C2 on C13 equatorial; hydrogen bond O1-H···N18 2.10 Å	2.50